Enthalpies of isomers (computed, isolated molecules, 298.15 K):

**C15H24F3NO5 (±1.4 kJ/mol)**

| isomer | enthalpy above the lowest of these (kJ/mol) |
| --- | --- |
| CC[C@@]1(OC(F)(F)F)CC[C@@H](OC)[C@H]2C[C@H]([N+](=O)[O-])O[C@@]21C(C)C | 46.4 |
| CC[C@@]1(OC(F)(F)F)CC[C@@H](OC)[C@H]2C[C@@H]([N+](=O)[O-])O[C@@]21C(C)C | 44.3 |
| CC[C@@]1(OC(F)(F)F)CC[C@@H](OC)[C@@H]2C[C@@H]([N+](=O)[O-])O[C@]21C(C)C | 28.7 |
| CC[C@@]1(OC(F)(F)F)CC[C@@H](OC)[C@@H]2C[C@@H]([N+](=O)[O-])O[C@@]21C(C)C | 0.0 |

**C12H13ClN6O4 (±4 kJ/mol)**

| isomer | enthalpy above the lowest of these (kJ/mol) |
| --- | --- |
| C[C@@H](NO)n1c(Cl)nc(C(=O)c2cnn[nH]2)c1C(=O)OC1CC1 | 433.2 |
| Cc1nc(NC(=O)c2cncn2C(=O)O)nc([C@@H](O)Cl)c1CN | 0.0 |

**C9H15N3O2S (±1 kJ/mol)**

| isomer | enthalpy above the lowest of these (kJ/mol) |
| --- | --- |
| N[C@@H]1C[C@@H]2CCS[C@H]2[C@@H]1/C=N/O/C=N/O | 39.4 |
| N[C@@H]1C[C@@H]2CCS[C@H]2[C@@H]1/C=N/O/C=N\O | 31.0 |
| N[C@@H]1C[C@@H]2CCS[C@@H]2[C@@H]1/C=N/O/C=N\O | 5.1 |
| N[C@@H]1C[C@@H]2CCS[C@@H]2[C@@H]1/C=N\O/C=N\O | 0.0 |

**C7H7F3O5 (±1 kJ/mol)**

| isomer | enthalpy above the lowest of these (kJ/mol) |
| --- | --- |
| COC(=O)[C@@H]1COC(=O)[C@@H]1OC(F)(F)F | 6.1 |
| COC(=O)[C@@H]1COC(=O)[C@H]1OC(F)(F)F | 0.0 |